Computed reaction enthalpies from bond strengths (gas phase, 298.15 K, bond dissociation enthalpies in kcal/mol, machine-learned potential, ±0.5 kcal/mol)

COC(O)CCCl + hydrogen peroxide, OO -> methyl hydroperoxide, COO + OC(O)CCCl; broken O-C in COC(O)CCCl 90.3, O-O in hydrogen peroxide, OO 50.1; formed O-O in methyl hydroperoxide, COO 44.1, C-O in OC(O)CCCl 99.5; ΔH 140.4 - 143.6 = -3.2 kcal/mol